## Conformers (computed, gas phase, atoms numbered as in the SMILES, hydrogens last, ±0.4 kJ/mol)

### OCCC(O)(O)CCl

conformer: shape, energy above the lowest (kJ/mol)
1: H9-O1-C2-C3 -168°; O1-C2-C3-C4 63°; C2-C3-C4-O5 -68°; C3-C4-O5-H14 43°; C3-C4-O6-H15 178°; hydrogen bond O5-H···O1 1.92 Å, 0.00
2: H9-O1-C2-C3 -172°; O1-C2-C3-C4 64°; C2-C3-C4-O5 -64°; C3-C4-O5-H14 34°; C3-C4-O6-H15 -159°; hydrogen bond O5-H···O1 1.88 Å, 2.59
3: H9-O1-C2-C3 72°; O1-C2-C3-C4 64°; C2-C3-C4-O5 -59°; C3-C4-O5-H14 34°; C3-C4-O6-H15 -157°; hydrogen bond O5-H···O1 1.89 Å, 3.28
4: H9-O1-C2-C3 55°; O1-C2-C3-C4 -76°; C2-C3-C4-O5 -64°; C3-C4-O5-H14 -171°; C3-C4-O6-H15 172°; hydrogen bond O1-H···O6 2.04 Å, 3.99
5: H9-O1-C2-C3 -52°; O1-C2-C3-C4 74°; C2-C3-C4-O5 -49°; C3-C4-O5-H14 172°; C3-C4-O6-H15 64°; hydrogen bond O1-H···O5 2.01 Å, 6.04

### OCCC(O)(O)CS

1: H9-O1-C2-C3 169°; O1-C2-C3-C4 -63°; C2-C3-C4-O5 68°; C3-C4-O5-H14 -43°; C3-C4-O6-H15 -172°; hydrogen bond O5-H···O1 1.92 Å, 0.00
2: H9-O1-C2-C3 -49°; O1-C2-C3-C4 73°; C2-C3-C4-O5 -53°; C3-C4-O5-H14 168°; C3-C4-O6-H15 64°; hydrogen bond O1-H···O5 2.00 Å, 5.22
3: H9-O1-C2-C3 171°; O1-C2-C3-C4 -64°; C2-C3-C4-O5 64°; C3-C4-O5-H14 -36°; C3-C4-O6-H15 166°; hydrogen bond O5-H···O1 1.88 Å, 7.33
4: H9-O1-C2-C3 171°; O1-C2-C3-C4 -64°; C2-C3-C4-O5 65°; C3-C4-O5-H14 -37°; C3-C4-O6-H15 160°; hydrogen bond O5-H···O1 1.88 Å, 8.28
5: H9-O1-C2-C3 -55°; O1-C2-C3-C4 77°; C2-C3-C4-O5 67°; C3-C4-O5-H14 -169°; C3-C4-O6-H15 -167°; hydrogen bond O1-H···O6 2.05 Å, 13.45

### OCCC(O)(O)Cc1ccco1

1: H13-O1-C2-C3 -167°; O1-C2-C3-C4 63°; C2-C3-C4-O5 -70°; C3-C4-O5-H18 44°; C3-C4-O6-H19 174°; hydrogen bond O5-H···O1 1.93 Å, 0.00
2: H13-O1-C2-C3 170°; O1-C2-C3-C4 -64°; C2-C3-C4-O5 -55°; C3-C4-O5-H18 166°; C3-C4-O6-H19 -37°; hydrogen bond O6-H···O1 1.89 Å, 1.74
3: H13-O1-C2-C3 -169°; O1-C2-C3-C4 63°; C2-C3-C4-O5 -69°; C3-C4-O5-H18 42°; C3-C4-O6-H19 178°; hydrogen bond O5-H···O1 1.93 Å, 2.23
4: H13-O1-C2-C3 -70°; O1-C2-C3-C4 -63°; C2-C3-C4-O5 60°; C3-C4-O5-H18 -37°; C3-C4-O6-H19 164°; hydrogen bond O5-H···O1 1.91 Å, 2.64
5: H13-O1-C2-C3 70°; O1-C2-C3-C4 62°; C2-C3-C4-O5 58°; C3-C4-O5-H18 -180°; C3-C4-O6-H19 46°; hydrogen bond O6-H···O1 1.97 Å, 3.52

### OCCC(O)(O)OC(F)(F)F

1: H12-O1-C2-C3 169°; O1-C2-C3-C4 -58°; C2-C3-C4-O5 64°; C3-C4-O5-H17 -39°; C3-C4-O6-H18 -163°; hydrogen bond O5-H···O1 1.86 Å, 0.00
2: H12-O1-C2-C3 -168°; O1-C2-C3-C4 59°; C2-C3-C4-O5 -66°; C3-C4-O5-H17 40°; C3-C4-O6-H18 162°; hydrogen bond O5-H···O1 1.87 Å, 4.33
3: H12-O1-C2-C3 171°; O1-C2-C3-C4 -62°; C2-C3-C4-O5 -58°; C3-C4-O5-H17 170°; C3-C4-O6-H18 -38°; hydrogen bond O6-H···O1 1.87 Å, 5.34
4: H12-O1-C2-C3 -171°; O1-C2-C3-C4 63°; C2-C3-C4-O5 -180°; C3-C4-O5-H17 162°; C3-C4-O6-H18 30°; hydrogen bond O6-H···O1 1.83 Å, 9.93
5: H12-O1-C2-C3 169°; O1-C2-C3-C4 -63°; C2-C3-C4-O5 66°; C3-C4-O5-H17 -35°; C3-C4-O6-H18 171°; hydrogen bond O5-H···O1 1.87 Å, 10.26

### OCCC(O)(O)c1ccc(Cl)cc1

1: H14-O1-C2-C3 170°; O1-C2-C3-C4 -63°; C2-C3-C4-O5 67°; C3-C4-O5-H19 -40°; C3-C4-O6-H20 176°; hydrogen bond O5-H···O1 1.89 Å, 0.00
2: H14-O1-C2-C3 45°; O1-C2-C3-C4 -71°; C2-C3-C4-O5 58°; C3-C4-O5-H19 179°; C3-C4-O6-H20 -52°; hydrogen bond O1-H···O5 1.99 Å, 7.71
3: H14-O1-C2-C3 170°; O1-C2-C3-C4 -72°; C2-C3-C4-O5 172°; C3-C4-O5-H19 -174°; C3-C4-O6-H20 -4°; hydrogen bond O6-H···O1 1.92 Å, 10.92
4: H14-O1-C2-C3 68°; O1-C2-C3-C4 -84°; C2-C3-C4-O5 175°; C3-C4-O5-H19 53°; C3-C4-O6-H20 -178°, 14.76

### OCCCC(O)(O)c1ccccc1

1: H14-O1-C2-C3 82°; O1-C2-C3-C4 -69°; C2-C3-C4-C5 61°; C3-C4-C5-O6 38°; C4-C5-O6-H21 -60°; hydrogen bond O1-H···O7 1.92 Å; hydrogen bond O6-H···O1 2.02 Å, 0.00
2: H14-O1-C2-C3 -174°; O1-C2-C3-C4 74°; C2-C3-C4-C5 -82°; C3-C4-C5-O6 68°; C4-C5-O6-H21 -48°; hydrogen bond O6-H···O1 1.78 Å, 5.81
3: H14-O1-C2-C3 58°; O1-C2-C3-C4 47°; C2-C3-C4-C5 48°; C3-C4-C5-O6 41°; C4-C5-O6-H21 179°; hydrogen bond O7-H···O1 1.86 Å, 9.96
4: H14-O1-C2-C3 78°; O1-C2-C3-C4 -46°; C2-C3-C4-C5 -61°; C3-C4-C5-O6 -174°; C4-C5-O6-H21 -50°; hydrogen bond O1-H···O7 2.13 Å, 10.19
5: H14-O1-C2-C3 64°; O1-C2-C3-C4 43°; C2-C3-C4-C5 59°; C3-C4-C5-O6 -63°; C4-C5-O6-H21 -26°; hydrogen bond O6-H···O1 2.09 Å, 10.65